## Computed isomers (isolated molecules, 298.15 K)

### C4H9NOS (±0.7 kJ/mol)

{"isomer": "NCCO/C=C\\S", "enthalpy_above_the_lowest_of_these_kj_per_mol": 0.0}
{"isomer": "NCCO/C=C/S", "enthalpy_above_the_lowest_of_these_kj_per_mol": 9.0}

### C11H13F3N2O2 (±1.2 kJ/mol)

{"isomer": "CC(C)(C)c1cc(/C=N/O)nc(OC(F)(F)F)c1", "enthalpy_above_the_lowest_of_these_kj_per_mol": 0.0}
{"isomer": "CC(C)(C)c1cc(/C=N\\O)nc(OC(F)(F)F)c1", "enthalpy_above_the_lowest_of_these_kj_per_mol": 9.3}

### C9H15N5O3 (±1.1 kJ/mol)

{"isomer": "NN[C@@]1(OC(=O)n2cncn2)CC[C@H](CO)C1", "enthalpy_above_the_lowest_of_these_kj_per_mol": 0.0}
{"isomer": "NN[C@@]1(OC(=O)n2cncn2)CC[C@@H](CO)C1", "enthalpy_above_the_lowest_of_these_kj_per_mol": 2.3}

### C10H8N4O2S2 (±3 kJ/mol)

{"isomer": "O=S(=O)(Nc1ncnc2sccc12)c1cc[nH]c1", "enthalpy_above_the_lowest_of_these_kj_per_mol": 0.0}
{"isomer": "Cc1cc(C#Cc2nnsn2)cc(S(N)(=O)=O)c1", "enthalpy_above_the_lowest_of_these_kj_per_mol": 214.0}

### C11H12Cl2 (±1 kJ/mol)

{"isomer": "ClC[C@@H]1CC[C@H]1c1ccc(Cl)cc1", "enthalpy_above_the_lowest_of_these_kj_per_mol": 0.0}
{"isomer": "ClC[C@@H]1CC[C@@H]1c1ccc(Cl)cc1", "enthalpy_above_the_lowest_of_these_kj_per_mol": 5.7}

### C8H9Cl (±0.8 kJ/mol)

{"isomer": "C#CC/C(=C\\Cl)C1CC1", "enthalpy_above_the_lowest_of_these_kj_per_mol": 0.0}
{"isomer": "C#CC/C(=C/Cl)C1CC1", "enthalpy_above_the_lowest_of_these_kj_per_mol": 2.5}

### C10H13O3P (±3 kJ/mol)

{"isomer": "CP(C)[C@@H]1COC(=O)[C@H]1c1ccco1", "enthalpy_above_the_lowest_of_these_kj_per_mol": 0.0}
{"isomer": "CP(C)COC(=O)/C=C/c1ccco1", "enthalpy_above_the_lowest_of_these_kj_per_mol": 42.8}
{"isomer": "CP(C)/C=C/C(=O)OCc1ccco1", "enthalpy_above_the_lowest_of_these_kj_per_mol": 59.7}
{"isomer": "CP(C)[C@@H](O)/C=C/C(=O)c1ccco1", "enthalpy_above_the_lowest_of_these_kj_per_mol": 98.4}

### C9H19N (±0.8 kJ/mol)

{"isomer": "CC(C)[C@@H]1C[N@@]1C(C)(C)C", "enthalpy_above_the_lowest_of_these_kj_per_mol": 0.0}
{"isomer": "CC(C)[C@@H]1C[N@]1C(C)(C)C", "enthalpy_above_the_lowest_of_these_kj_per_mol": 29.0}